## Calculated deprotonation enthalpies of Cc1ccc(CN(C=O)CS)cc1 (gas phase, 298.15 K, ±2 kJ/mol)

ion formed	atom	deprotonation enthalpy (kJ/mol)
Cc1ccc(CN(C=O)C[S-])cc1	S	1420